**Conformers (calculated, isolated molecules, atoms numbered as in the SMILES, hydrogens last, ±0.1 kcal/mol)**

C[Si](C)(CCOc1nnno1)c1cccc(CN)c1[N+](=O)[O-]

conformer: shape | energy above the lowest (kcal/mol)
1: C1-Si2-C4-C5 -89°; Si2-C4-C5-O6 175°; C4-C5-O6-C7 -78°; C5-O6-C7-N8 -2°; C1-Si2-C12-C13 13° | 0.00
2: C1-Si2-C4-C5 35°; Si2-C4-C5-O6 180°; C4-C5-O6-C7 -79°; C5-O6-C7-N8 -2°; C1-Si2-C12-C13 -103° | 0.33
3: C1-Si2-C4-C5 151°; Si2-C4-C5-O6 177°; C4-C5-O6-C7 -178°; C5-O6-C7-N8 1°; C1-Si2-C12-C13 131° | 0.59
4: C1-Si2-C4-C5 -177°; Si2-C4-C5-O6 -177°; C4-C5-O6-C7 179°; C5-O6-C7-N8 -1°; C1-Si2-C12-C13 -102° | 1.13
5: C1-Si2-C4-C5 69°; Si2-C4-C5-O6 179°; C4-C5-O6-C7 -178°; C5-O6-C7-N8 0°; C1-Si2-C12-C13 145° | 1.72

C[Si](C)(CCSc1ccccc1)[C@H]1CC[C@@H](C(F)(F)F)[C@](N)(F)S1

1: C1-Si2-C4-C5 -180°; Si2-C4-C5-S6 -161°; C4-C5-S6-C7 70°; C5-S6-C7-C8 -101°; C1-Si2-C13-C14 -64°; Si2 on C13 equatorial; C17 on C16 axial; N22 on C21 equatorial; F23 on C21 axial | 0.00
2: C1-Si2-C4-C5 -157°; Si2-C4-C5-S6 -51°; C4-C5-S6-C7 -62°; C5-S6-C7-C8 160°; C1-Si2-C13-C14 -48° | 0.90
3: C1-Si2-C4-C5 88°; Si2-C4-C5-S6 -58°; C4-C5-S6-C7 -60°; C5-S6-C7-C8 -34°; C1-Si2-C13-C14 -167°; Si2 on C13 equatorial; C17 on C16 axial; N22 on C21 equatorial; F23 on C21 axial | 1.71
4: C1-Si2-C4-C5 -69°; Si2-C4-C5-S6 178°; C4-C5-S6-C7 -63°; C5-S6-C7-C8 -67°; C1-Si2-C13-C14 -61°; Si2 on C13 equatorial; C17 on C16 axial; N22 on C21 equatorial; F23 on C21 axial | 1.83
5: C1-Si2-C4-C5 39°; Si2-C4-C5-S6 56°; C4-C5-S6-C7 59°; C5-S6-C7-C8 35°; C1-Si2-C13-C14 -179°; Si2 on C13 equatorial; C17 on C16 axial; N22 on C21 equatorial; F23 on C21 axial | 2.55

C[Si](C)(CCSc1ccccc1)[C@H]1CC[C@@H](C(F)(F)F)[C@@](N)(F)S1

1: C1-Si2-C4-C5 -64°; Si2-C4-C5-S6 176°; C4-C5-S6-C7 -59°; C5-S6-C7-C8 -46°; C1-Si2-C13-C14 -56°; Si2 on C13 equatorial; C17 on C16 axial; N22 on C21 axial; F23 on C21 equatorial | 0.00
2: C1-Si2-C4-C5 -157°; Si2-C4-C5-S6 -50°; C4-C5-S6-C7 -62°; C5-S6-C7-C8 -20°; C1-Si2-C13-C14 -48° | 0.10
3: C1-Si2-C4-C5 -56°; Si2-C4-C5-S6 -179°; C4-C5-S6-C7 -179°; C5-S6-C7-C8 178°; C1-Si2-C13-C14 178°; Si2 on C13 equatorial; C17 on C16 axial; N22 on C21 axial; F23 on C21 equatorial | 0.74
4: C1-Si2-C4-C5 -34°; Si2-C4-C5-S6 -65°; C4-C5-S6-C7 170°; C5-S6-C7-C8 9°; C1-Si2-C13-C14 64°; Si2 on C13 equatorial; C17 on C16 axial; N22 on C21 axial; F23 on C21 equatorial | 0.76
5: C1-Si2-C4-C5 -87°; Si2-C4-C5-S6 57°; C4-C5-S6-C7 59°; C5-S6-C7-C8 -148°; C1-Si2-C13-C14 -50° | 1.45

C[Si](C)(CCSc1cccs1)c1ccc(B(O)O)cc1

1: C1-Si2-C4-C5 -179°; Si2-C4-C5-S6 -156°; C4-C5-S6-C7 70°; C5-S6-C7-C8 -101°; C1-Si2-C12-C13 123° | 0.00
2: C1-Si2-C4-C5 59°; Si2-C4-C5-S6 160°; C4-C5-S6-C7 -72°; C5-S6-C7-C8 -83°; C1-Si2-C12-C13 -164° | 0.67
3: C1-Si2-C4-C5 152°; Si2-C4-C5-S6 65°; C4-C5-S6-C7 65°; C5-S6-C7-C8 -106°; C1-Si2-C12-C13 147° | 1.25
4: C1-Si2-C4-C5 -178°; Si2-C4-C5-S6 160°; C4-C5-S6-C7 -70°; C5-S6-C7-C8 -82°; C1-Si2-C12-C13 73° | 3.09
5: C1-Si2-C4-C5 -86°; Si2-C4-C5-S6 63°; C4-C5-S6-C7 69°; C5-S6-C7-C8 87°; C1-Si2-C12-C13 -59° | 4.61

C[Si](C)(CCc1ccccc1)c1nc(C=O)co1

1: C1-Si2-C4-C5 44°; Si2-C4-C5-C6 58°; C4-C5-C6-C7 -122°; C1-Si2-C12-N13 -8°; N13-C14-C15-O16 -178° | 0.00
2: C1-Si2-C4-C5 53°; Si2-C4-C5-C6 71°; C4-C5-C6-C7 77°; C1-Si2-C12-N13 15°; N13-C14-C15-O16 -178° | 0.06
3: C1-Si2-C4-C5 -79°; Si2-C4-C5-C6 53°; C4-C5-C6-C7 -108°; C1-Si2-C12-N13 161°; N13-C14-C15-O16 -180° | 0.25
4: C1-Si2-C4-C5 76°; Si2-C4-C5-C6 -56°; C4-C5-C6-C7 -68°; C1-Si2-C12-N13 12°; N13-C14-C15-O16 180° | 0.84
5: C1-Si2-C4-C5 167°; Si2-C4-C5-C6 66°; C4-C5-C6-C7 -112°; C1-Si2-C12-N13 164°; N13-C14-C15-O16 180° | 1.24

C[Si](C)(CCc1ccnc2nnncc12)C1CCCC1

1: C1-Si2-C4-C5 -47°; Si2-C4-C5-C6 -56°; C4-C5-C6-C7 110°; C1-Si2-C16-C17 179° | 0.00
2: C1-Si2-C4-C5 -179°; Si2-C4-C5-C6 -180°; C4-C5-C6-C7 -99°; C1-Si2-C16-C17 172° | 0.86
3: C1-Si2-C4-C5 -170°; Si2-C4-C5-C6 -176°; C4-C5-C6-C7 -99°; C1-Si2-C16-C17 53° | 1.00
4: C1-Si2-C4-C5 64°; Si2-C4-C5-C6 -180°; C4-C5-C6-C7 102°; C1-Si2-C16-C17 -175° | 1.01
5: C1-Si2-C4-C5 -50°; Si2-C4-C5-C6 -176°; C4-C5-C6-C7 -99°; C1-Si2-C16-C17 -55° | 1.05